Computed bonds broken and formed (gas phase, 298.15 K, bond dissociation enthalpies in kJ/mol, ±1.8 kJ/mol)

C=CCBCF + chlorine (ClCl) -> FCBCCl + vinyl chloride (C=CCl); broken C-C in C=CCBCF 388.3, Cl-Cl in chlorine (ClCl) 242.0; formed C-Cl in FCBCCl 315.6, C-Cl in vinyl chloride (C=CCl) 396.0; ΔH 630.3 - 711.6 = -81.3 kJ/mol

CBC(=O)O + hydrogen ([H][H]) -> water (O) + CBC=O; broken O-C in CBC(=O)O 340.6, H-H in hydrogen ([H][H]) 435.4; formed O-H in water (O) 496.4, C-H in CBC=O 240.6; ΔH 776.0 - 737.0 = 39.0 kJ/mol

CBC(C)(C)C + hydrogen ([H][H]) -> CBC(C)C + methane (C); broken C-C in CBC(C)(C)C 307.3, H-H in hydrogen ([H][H]) 435.4; formed C-H in CBC(C)C 352.2, C-H in methane (C) 438.0; ΔH 742.7 - 790.2 = -47.5 kJ/mol

CBC(C)=O + chloromethane (CCl) -> CCBC(C)=O + hydrogen chloride (Cl); broken C-H in CBC(C)=O 395.5, C-Cl in chloromethane (CCl) 349.7; formed C-C in CCBC(C)=O 335.2, H-Cl in hydrogen chloride (Cl) 431.1; ΔH 745.2 - 766.3 = -21.1 kJ/mol